**Calculated proton affinities (isolated molecules, 298.15 K, from a machine-learned potential, ±0.4 kcal/mol)**

COCC(C)=S

ion formed	atom	proton affinity (kcal/mol)
COCC(C)=[SH+]	S	207.2
C[OH+]CC(C)=S	O	201.8

COCCC(=S)Cl

ion formed	atom	proton affinity (kcal/mol)
C[OH+]CCC(=S)Cl	O	200.9
COCCC(=[SH+])Cl	S	199.8

COCCC(=S)[N+](=O)[O-]

ion formed	atom	proton affinity (kcal/mol)
C[OH+]CCC(=S)[N+](=O)[O-]	O	198.6
COCCC(=[SH+])[N+](=O)[O-]	S	184.2

COCCC(N)=S

ion formed	atom	proton affinity (kcal/mol)
COCCC(N)=[SH+]	S	217.8